Bond dissociation enthalpy by substituent, computed (isolated molecules, 298.15 K, from a machine-learned potential, ±0.6 kcal/mol)

substituent      molecule                 product                         bond dissociation enthalpy (kcal/mol)
cyclopropyl      COOc1cccc(CC2CC2)c1      COOc1c[c]ccc1 + [CH2]C1CC1      100.0
benzyl           COOc1cccc(CCc2ccccc2)c1  COOc1c[c]ccc1 + [CH2]Cc1ccccc1  105.5
methoxycarbonyl  COOc1cccc(CC(=O)OC)c1    COOc1c[c]ccc1 + [CH2]C(=O)OC    98.7
cyano            COOc1cccc(CC#N)c1        COOc1c[c]ccc1 + [CH2]C#N        95.6
methoxy          COCc1cccc(OOC)c1         [CH2]OC + COOc1c[c]ccc1         99.1
bromo            COOc1cccc(CBr)c1         COOc1c[c]ccc1 + [CH2]Br         102.7
acetoxy          COOc1cccc(COC(C)=O)c1    COOc1c[c]ccc1 + [CH2]OC(C)=O    102.3
H                COOc1cccc(C)c1           COOc1c[c]ccc1 + [CH3]           103.2

substituent        molecule                       product                                bond dissociation enthalpy (kcal/mol)
4-nitrophenyl      O=[N+]([O-])c1ccc(C=C=CCO)cc1  O=[N+]([O-])c1ccc(C=C=[C]CO)cc1 + [H]  83.4
dimethylamino      CN(C)C=C=CCO                   CN(C)C=C=[C]CO + [H]                   84.4
carboxymethyl      O=C(O)CC=C=CCO                 O=C(O)CC=C=[C]CO + [H]                 91.5
methyl             CC=C=CCO                       CC=C=[C]CO + [H]                       89.7
methylsulfinyl     CS(=O)C=C=CCO                  CS(=O)C=C=[C]CO + [H]                  92.3
dimethylphosphino  CP(C)C=C=CCO                   CP(C)C=C=[C]CO + [H]                   88.5
methoxycarbonyl    COC(=O)C=C=CCO                 COC(=O)C=C=[C]CO + [H]                 88.4
H                  C=C=CCO                        C=C=[C]CO + [H]                        90.3